Calculated enthalpies of isomers of C9H16S (gas phase, 298.15 K, from a machine-learned potential, ±0.009 eV):

isomer: enthalpy above the lowest of these (eV)
C[C@@H]1CC[C@H]2CCCS[C@@H]21: 0.068
C[C@@H]1CC[C@@H]2CCCS[C@@H]21: 0.060
C[C@@H]1CC[C@H]2CCCS[C@H]21: 0.038
C[C@@H]1CC[C@@H]2CCCS[C@H]21: 0.000